Calculated positions (Å) and forces (meV/Å, ±9), distorted molecules. Atoms in the order of the SMILES, hydrogens last

Cc1ccc(CC[C@H](Cl)Br)cc1

Energy above the relaxed shape: 4639 meV

atom x y z Fx Fy Fz
C1 -0.799 2.814 -2.462 -8849 -11082 310
C2 -0.400 1.586 -1.747 -3146 -3145 1251
C3 -1.183 0.387 -1.604 -388 1102 -1342
C4 -0.728 -0.756 -0.949 -809 2200 16
C5 0.430 -0.790 -0.208 618 3052 -3217
C6 0.812 -1.889 0.538 4984 -4494 -669
C7 0.107 -1.955 1.730 919 -1774 8728
C8 0.321 -0.717 2.758 -1965 -485 -1861
Cl9 1.962 -0.502 3.282 162 181 -316
Br10 -0.807 -1.001 4.400 422 142 -1073
C11 1.199 0.335 -0.332 1464 1223 757
C12 0.682 1.432 -0.996 5128 4777 -718
H13 -0.551 3.569 -2.112 5269 12283 5128
H14 -1.990 2.970 -2.437 2112 -773 310
H15 -0.711 2.582 -3.383 1404 -393 -6665
H16 -2.166 0.447 -2.067 -29 -619 146
H17 -1.417 -1.480 -0.724 -1667 -2013 -148
H18 0.814 -2.879 0.006 -726 828 135
H19 1.897 -1.934 0.861 -732 859 -672
H20 0.426 -2.845 2.472 -353 1424 -1925
H21 -0.903 -2.092 1.714 -2924 -10 -562
H22 -0.126 0.142 2.169 907 -345 1392
H23 2.212 0.496 0.111 -1075 -601 -191
H24 1.347 2.421 -1.172 -730 -2335 1185

CC[C@](N)(O)CNC(C)=O

Energy above the relaxed shape: 1615 meV

atom x y z Fx Fy Fz
C1 -2.342 -1.875 0.860 4209 2846 -4457
C2 -1.286 -1.133 1.731 1388 -2042 -3386
C3 -0.403 -0.090 0.918 -4152 -2594 253
N4 0.507 0.361 1.829 4069 2179 -1018
O5 -1.402 0.841 0.536 357 333 -1
C6 0.250 -0.736 -0.318 310 449 -314
N7 1.301 0.138 -0.928 2100 -5236 4793
C8 1.051 1.154 -1.626 561 4338 -5486
C9 2.262 1.852 -2.365 -354 -1292 4587
O10 -0.057 1.548 -1.960 -1243 -50 731
H11 -1.901 -2.545 0.004 -331 1234 1617
H12 -2.920 -1.116 0.317 -123 -260 332
H13 -2.906 -2.479 1.371 -3269 -3090 3056
H14 -1.767 -0.679 2.518 -1046 1540 1631
H15 -0.596 -1.842 2.158 265 -441 225
H16 0.136 0.696 2.662 -1223 232 1621
H17 0.963 1.217 1.440 -126 -969 344
H18 -1.098 1.191 -0.294 -114 776 -983
H19 0.722 -1.692 -0.028 -121 561 -187
H20 -0.480 -0.914 -1.123 123 54 578
H21 2.261 -0.058 -0.550 -1518 566 -985
H22 2.181 2.865 -2.060 80 1052 -95
H23 3.143 1.428 -1.871 349 269 -711
H24 2.238 1.745 -3.386 -193 -455 -2147